**Electron affinities of radicals (calculated, isolated molecules, 298.15 K, from a machine-learned potential, ±1.8 kJ/mol)**

radical: anion | electron affinity (kJ/mol)
NCCC=C=C[O]: NCCC=C=C[O-] | 201.8